**Acidities (calculated, isolated molecules, 298.15 K, from a machine-learned potential, ±0.5 kcal/mol)**

COCC(=O)OCC(F)(F)F:

ion formed              atom  deprotonation enthalpy (kcal/mol)
CO[CH-]C(=O)OCC(F)(F)F  C     360.4

COCC(=O)OCC(N)=O:

ion formed            atom  deprotonation enthalpy (kcal/mol)
COCC(=O)OCC([NH-])=O  N     351.8
CO[CH-]C(=O)OCC(N)=O  C     355.7
COCC(=O)O[CH-]C(N)=O  C     366.7

COCC(=O)OCC=O:

ion formed         atom  deprotonation enthalpy (kcal/mol)
COCC(=O)O[CH-]C=O  C     354.5
CO[CH-]C(=O)OCC=O  C     360.7

COCC(=O)OCCCl:

ion formed         atom  deprotonation enthalpy (kcal/mol)
CO[CH-]C(=O)OCCCl  C     363.4

COCC(=O)OCCN:

ion formed        atom  deprotonation enthalpy (kcal/mol)
CO[CH-]C(=O)OCCN  C     367.0
COCC(=O)OCC[NH-]  N     388.4

COCC(=O)OCCO:

ion formed        atom  deprotonation enthalpy (kcal/mol)
CO[CH-]C(=O)OCCO  C     359.2
COCC(=O)OCC[O-]   O     365.8